# Bond dissociation enthalpies, computed (isolated molecules, 298.15 K, some bonds left out, ±2 kJ/mol)

## COCCN=C(Cc1ccco1)OC

bond	radicals formed	bond dissociation enthalpy (kJ/mol)
C-O	COCCN=C([O])Cc1ccco1 + methyl radical ([CH3])	308
C-C	[CH2]OC + [CH2]N=C(Cc1ccco1)OC	323
C-C	CO[C]=NCCOC + [CH2]c1ccco1	333
C-N	[CH2]COC + COC(=[N])Cc1ccco1	346
C-O	methyl radical ([CH3]) + COC(Cc1ccco1)=NCC[O]	352
C-H	COCCN=C([CH]c1ccco1)OC + hydrogen atom ([H])	356
C-O	methoxy radical (C[O]) + [CH2]CN=C(Cc1ccco1)OC	366
C-H	COC[CH]N=C(Cc1ccco1)OC + hydrogen atom ([H])	377
C-H	CO[CH]CN=C(Cc1ccco1)OC + hydrogen atom ([H])	401
C-H	[CH2]OCCN=C(Cc1ccco1)OC + hydrogen atom ([H])	403
C-O	COCCN=[C]Cc1ccco1 + methoxy radical (C[O])	412
C-C	[CH2]C(=NCCOC)OC + [c]1ccco1	442
C-H	COCCN=C(Cc1c[c]co1)OC + hydrogen atom ([H])	501
C-H	COCCN=C(Cc1cc[c]o1)OC + hydrogen atom ([H])	501
C-H	COCCN=C(Cc1[c]cco1)OC + hydrogen atom ([H])	504

## COCN=C(C)OC

bond	radicals formed	bond dissociation enthalpy (kJ/mol)
C-O	COCN=C(C)[O] + methyl radical ([CH3])	302
C-O	methoxy radical (C[O]) + [CH2]N=C(C)OC	323
C-N	[CH2]OC + COC(C)=[N]	332
C-O	methyl radical ([CH3]) + COC(C)=NC[O]	346
C-H	CO[CH]N=C(C)OC + hydrogen atom ([H])	349
C-C	CO[C]=NCOC + methyl radical ([CH3])	399
C-H	[CH2]C(=NCOC)OC + hydrogen atom ([H])	400
C-O	C[C]=NCOC + methoxy radical (C[O])	404
C-H	[CH2]OCN=C(C)OC + hydrogen atom ([H])	405
C-H	[CH2]OC(C)=NCOC + hydrogen atom ([H])	415

## C#CCCC(O)[Si](C)(C)C

bond	radicals formed	bond dissociation enthalpy (kJ/mol)
C-C	C#C[CH2] + [CH2]C(O)[Si](C)(C)C	319
C-Si	C#CCC[CH]O + C[Si](C)C	340
C-C	C#CC[CH2] + C[Si](C)(C)[CH]O	343
C-H	C#CCC[C](O)[Si](C)(C)C + hydrogen atom ([H])	369
C-H	C#C[CH]CC(O)[Si](C)(C)C + hydrogen atom ([H])	369
C-O	C#CCC[CH][Si](C)(C)C + hydroxyl radical ([OH])	374
C-Si	C#CCCC(O)[Si](C)C + methyl radical ([CH3])	389
O-H	C#CCCC([O])[Si](C)(C)C + hydrogen atom ([H])	395
C-H	C#CC[CH]C(O)[Si](C)(C)C + hydrogen atom ([H])	409
C-H	C#CCCC(O)[Si]([CH2])(C)C + hydrogen atom ([H])	423
C-C	[C]#C + [CH2]CC(O)[Si](C)(C)C	524
C-H	[C]#CCCC(O)[Si](C)(C)C + hydrogen atom ([H])	556

## CC(=O)OCC(O)[Si](C)(C)C

bond	radicals formed	bond dissociation enthalpy (kJ/mol)
C-Si	CC(=O)OC[CH]O + C[Si](C)C	331
C-C	[CH2]OC(C)=O + C[Si](C)(C)[CH]O	344
C-H	CC(=O)OC[C](O)[Si](C)(C)C + hydrogen atom ([H])	359
C-O	CC([O])=O + [CH2]C(O)[Si](C)(C)C	367
C-O	CC(=O)OC[CH][Si](C)(C)C + hydroxyl radical ([OH])	380
C-Si	CC(=O)OCC(O)[Si](C)C + methyl radical ([CH3])	388
C-C	methyl radical ([CH3]) + C[Si](C)(C)C(O)CO[C]=O	394
O-H	CC(=O)OCC([O])[Si](C)(C)C + hydrogen atom ([H])	405
C-H	[CH2]C(=O)OCC(O)[Si](C)(C)C + hydrogen atom ([H])	412
C-H	CC(=O)O[CH]C(O)[Si](C)(C)C + hydrogen atom ([H])	413
C-O	acetyl radical (C[C]=O) + C[Si](C)(C)C(O)C[O]	418
C-H	[CH2][Si](C)(C)C(O)COC(C)=O + hydrogen atom ([H])	422

## CC(C)CC(O)[Si](C)(C)C

bond	radicals formed	bond dissociation enthalpy (kJ/mol)
C-C	[CH2]C(C)C + C[Si](C)(C)[CH]O	335
C-Si	CC(C)C[CH]O + C[Si](C)C	341
C-C	isopropyl radical (C[CH]C) + [CH2]C(O)[Si](C)(C)C	353
C-C	methyl radical ([CH3]) + C[CH]CC(O)[Si](C)(C)C	365
C-H	CC(C)C[C](O)[Si](C)(C)C + hydrogen atom ([H])	367
C-O	CC(C)C[CH][Si](C)(C)C + hydroxyl radical ([OH])	367
C-Si	CC(C)CC(O)[Si](C)C + methyl radical ([CH3])	389
O-H	CC(C)CC([O])[Si](C)(C)C + hydrogen atom ([H])	392
C-H	C[C](C)CC(O)[Si](C)(C)C + hydrogen atom ([H])	401
C-H	CC(C)[CH]C(O)[Si](C)(C)C + hydrogen atom ([H])	406
C-H	[CH2][Si](C)(C)C(O)CC(C)C + hydrogen atom ([H])	424
C-H	[CH2]C(C)CC(O)[Si](C)(C)C + hydrogen atom ([H])	425

## CN(C)CC(O)[Si](C)(C)C

bond	radicals formed	bond dissociation enthalpy (kJ/mol)
C-C	[CH2]N(C)C + C[Si](C)(C)[CH]O	314
C-N	methyl radical ([CH3]) + C[N]CC(O)[Si](C)(C)C	329
C-N	C[N]C + [CH2]C(O)[Si](C)(C)C	332
C-Si	CN(C)C[CH]O + C[Si](C)C	339
C-H	CN(C)C[C](O)[Si](C)(C)C + hydrogen atom ([H])	364
C-O	CN(C)C[CH][Si](C)(C)C + hydroxyl radical ([OH])	377
C-H	CN(C)[CH]C(O)[Si](C)(C)C + hydrogen atom ([H])	386
C-H	[CH2]N(C)CC(O)[Si](C)(C)C + hydrogen atom ([H])	387
C-Si	CN(C)CC(O)[Si](C)C + methyl radical ([CH3])	390
O-H	CN(C)CC([O])[Si](C)(C)C + hydrogen atom ([H])	403
C-H	[CH2][Si](C)(C)C(O)CN(C)C + hydrogen atom ([H])	422